# Computed bond strengths (gas phase, 298.15 K, ±0.5 kcal/mol)

## NCc1ccncc1N

bond: radicals formed | bond dissociation enthalpy (kcal/mol)
C-H: NCc1[c]cncc1N + hydrogen atom ([H]) | 112.6
C-H: NCc1c[c]ncc1N + hydrogen atom ([H]) | 108.2
C-N: NCc1[c]cncc1 + amino radical ([NH2]) | 107.0
C-H: NCc1ccn[c]c1N + hydrogen atom ([H]) | 106.5
N-H: [NH]Cc1ccncc1N + hydrogen atom ([H]) | 101.5
C-C: [CH2]N + Nc1[c]ccnc1 | 98.7
N-H: [NH]c1cnccc1CN + hydrogen atom ([H]) | 92.3
C-H: N[CH]c1ccncc1N + hydrogen atom ([H]) | 82.9
C-N: amino radical ([NH2]) + [CH2]c1ccncc1N | 76.1

## NCc1ccncc1O

C-O: NCc1[c]cncc1 + hydroxyl radical ([OH]) | 116.0
C-H: NCc1[c]cncc1O + hydrogen atom ([H]) | 112.3
C-H: NCc1c[c]ncc1O + hydrogen atom ([H]) | 108.2
C-H: NCc1ccn[c]c1O + hydrogen atom ([H]) | 108.0
N-H: [NH]Cc1ccncc1O + hydrogen atom ([H]) | 102.0
C-C: [CH2]N + Oc1[c]ccnc1 | 101.1
O-H: NCc1ccncc1[O] + hydrogen atom ([H]) | 91.0
C-H: N[CH]c1ccncc1O + hydrogen atom ([H]) | 83.8
C-N: amino radical ([NH2]) + [CH2]c1ccncc1O | 78.3

## NCc1ccncc1S

C-H: NCc1[c]cncc1S + hydrogen atom ([H]) | 112.6
C-H: NCc1ccn[c]c1S + hydrogen atom ([H]) | 107.9
C-H: NCc1c[c]ncc1S + hydrogen atom ([H]) | 107.8
N-H: [NH]Cc1ccncc1S + hydrogen atom ([H]) | 101.5
C-C: [CH2]N + Sc1[c]ccnc1 | 97.6
C-S: NCc1[c]cncc1 + sulfanyl radical ([SH]) | 89.6
S-H: NCc1ccncc1[S] + hydrogen atom ([H]) | 81.6
C-H: N[CH]c1ccncc1S + hydrogen atom ([H]) | 80.6
C-N: amino radical ([NH2]) + [CH2]c1ccncc1S | 75.1

## NCc1cnccc1N

C-H: NCc1cnc[c]c1N + hydrogen atom ([H]) | 113.5
C-N: NCc1[c]ccnc1 + amino radical ([NH2]) | 109.4
C-H: NCc1cn[c]cc1N + hydrogen atom ([H]) | 107.2
C-H: NCc1[c]nccc1N + hydrogen atom ([H]) | 106.8
N-H: [NH]Cc1cnccc1N + hydrogen atom ([H]) | 102.0
C-C: [CH2]N + Nc1[c]cncc1 | 99.9
N-H: [NH]c1ccncc1CN + hydrogen atom ([H]) | 97.5
C-H: N[CH]c1cnccc1N + hydrogen atom ([H]) | 85.2
C-N: amino radical ([NH2]) + [CH2]c1cnccc1N | 76.6

## NCc1cnccc1O

C-O: NCc1[c]ccnc1 + hydroxyl radical ([OH]) | 118.3
C-H: NCc1cnc[c]c1O + hydrogen atom ([H]) | 115.1
C-H: NCc1cn[c]cc1O + hydrogen atom ([H]) | 107.5
C-H: NCc1[c]nccc1O + hydrogen atom ([H]) | 106.6
C-C: [CH2]N + Oc1[c]cncc1 | 102.4
N-H: [NH]Cc1cnccc1O + hydrogen atom ([H]) | 102.1
O-H: NCc1cnccc1[O] + hydrogen atom ([H]) | 97.5
C-H: N[CH]c1cnccc1O + hydrogen atom ([H]) | 86.6
C-N: amino radical ([NH2]) + [CH2]c1cnccc1O | 79.2

## Nc1ccncc1C=O

C-H: Nc1[c]cncc1C=O + hydrogen atom ([H]) | 114.2
C-N: amino radical ([NH2]) + O=Cc1[c]ccnc1 | 113.0
C-H: Nc1c[c]ncc1C=O + hydrogen atom ([H]) | 107.9
C-H: Nc1ccn[c]c1C=O + hydrogen atom ([H]) | 106.7
C-C: Nc1[c]cncc1 + formyl radical ([CH]=O) | 105.0
N-H: [NH]c1ccncc1C=O + hydrogen atom ([H]) | 101.5
C-H: Nc1ccncc1[C]=O + hydrogen atom ([H]) | 92.1

## Nc1ccncc1F

C-F: Nc1[c]cncc1 + fluorine atom ([F]) | 125.6
C-H: Nc1[c]cncc1F + hydrogen atom ([H]) | 113.6
C-N: amino radical ([NH2]) + Fc1[c]ccnc1 | 108.2
C-H: Nc1c[c]ncc1F + hydrogen atom ([H]) | 108.1
C-H: Nc1ccn[c]c1F + hydrogen atom ([H]) | 108.0
N-H: [NH]c1ccncc1F + hydrogen atom ([H]) | 95.5

## Nc1ccncc1N

C-H: Nc1[c]cncc1N + hydrogen atom ([H]) | 113.4
C-H: Nc1c[c]ncc1N + hydrogen atom ([H]) | 107.8
C-H: Nc1[c]nccc1N + hydrogen atom ([H]) | 106.7
C-N: amino radical ([NH2]) + Nc1[c]ccnc1 | 106.5
C-N: Nc1[c]cncc1 + amino radical ([NH2]) | 104.7
N-H: [NH]c1ccncc1N + hydrogen atom ([H]) | 88.1
N-H: [NH]c1cnccc1N + hydrogen atom ([H]) | 85.3